Enthalpies of homolysis (calculated, isolated molecules, 298.15 K, from a machine-learned potential, ±0.02 eV):

N#CC(O)CB(O)O

{"bond": "C-C", "radicals_formed": "[C]#N + O[CH]CB(O)O", "enthalpy_of_homolysis_ev": 4.878}
{"bond": "C-O", "radicals_formed": "N#C[CH]CB(O)O + [OH]", "enthalpy_of_homolysis_ev": 3.663}
{"bond": "C-C", "radicals_formed": "N#C[CH]O + [CH2]B(O)O", "enthalpy_of_homolysis_ev": 3.284}
{"bond": "C-B", "radicals_formed": "[CH2]C(O)C#N + O[B]O", "enthalpy_of_homolysis_ev": 4.641}
{"bond": "B-O", "radicals_formed": "N#CC(O)C[B]O + [OH]", "enthalpy_of_homolysis_ev": 6.491}
{"bond": "C-H", "radicals_formed": "N#C[C](O)CB(O)O + [H]", "enthalpy_of_homolysis_ev": 3.692}
{"bond": "O-H", "radicals_formed": "N#CC([O])CB(O)O + [H]", "enthalpy_of_homolysis_ev": 4.724}
{"bond": "C-H", "radicals_formed": "N#CC(O)[CH]B(O)O + [H]", "enthalpy_of_homolysis_ev": 4.235}
{"bond": "O-H", "radicals_formed": "N#CC(O)CB([O])O + [H]", "enthalpy_of_homolysis_ev": 5.008}

OCC(CO)C(F)(F)F

{"bond": "C-O", "radicals_formed": "[OH] + [CH2]C(CO)C(F)(F)F", "enthalpy_of_homolysis_ev": 4.125}
{"bond": "C-C", "radicals_formed": "[CH2]O + OC[CH]C(F)(F)F", "enthalpy_of_homolysis_ev": 3.871}
{"bond": "C-C", "radicals_formed": "OC[CH]CO + F[C](F)F", "enthalpy_of_homolysis_ev": 4.331}
{"bond": "C-F", "radicals_formed": "OCC(CO)[C](F)F + [F]", "enthalpy_of_homolysis_ev": 5.522}
{"bond": "O-H", "radicals_formed": "[O]CC(CO)C(F)(F)F + [H]", "enthalpy_of_homolysis_ev": 4.616}
{"bond": "C-H", "radicals_formed": "O[CH]C(CO)C(F)(F)F + [H]", "enthalpy_of_homolysis_ev": 4.115}
{"bond": "C-H", "radicals_formed": "OC[C](CO)C(F)(F)F + [H]", "enthalpy_of_homolysis_ev": 4.342}

CN=CN(C)C

{"bond": "C-N", "radicals_formed": "[CH3] + CN(C)C=[N]", "enthalpy_of_homolysis_ev": 3.431}
{"bond": "C-N", "radicals_formed": "[CH]=NC + C[N]C", "enthalpy_of_homolysis_ev": 3.909}
{"bond": "C-N", "radicals_formed": "C[N]C=NC + [CH3]", "enthalpy_of_homolysis_ev": 3.408}
{"bond": "C-H", "radicals_formed": "[CH2]N=CN(C)C + [H]", "enthalpy_of_homolysis_ev": 3.832}
{"bond": "C-H", "radicals_formed": "CN=[C]N(C)C + [H]", "enthalpy_of_homolysis_ev": 4.299}
{"bond": "C-H", "radicals_formed": "[CH2]N(C)C=NC + [H]", "enthalpy_of_homolysis_ev": 3.963}